Interaction energies (computed, isolated molecules, molecules kept rigid in the shapes that they have in contact, zero with the same shapes far apart, ±0.4 kJ/mol)

C#CCC(=N)S and Nc1ccccc1, N···H

distance (Å): energy (kJ/mol)
1.76: -14
1.96: -26
2.16: -29
2.36: -28
2.56: -24
2.86: -19
3.16: -14
3.66: -9
4.16: -5
5.16: -2
6.16: -1
8.16: 0

C=C[C@@H](O)C=O and COC=O, O···C

2.64: -10
2.84: -21
3.04: -23
3.24: -22
3.44: -19
3.74: -15
4.04: -11
4.54: -7
5.04: -4
6.04: -2
7.04: -1
9.04: 0

C=CCCCl and c1ccsc1, Cl···C

3.27: -9
3.47: -16
3.67: -18
3.87: -17
4.07: -15
4.37: -12
4.67: -9
5.17: -6
5.67: -3
6.67: -2
7.67: -1
9.67: 0

Fc1cc[nH]n1 and CNC(C)=O, H···O

1.37: -26
1.57: -64
1.77: -72
1.97: -68
2.17: -59
2.47: -45
2.77: -34
3.27: -21
3.77: -13
4.77: -6
5.77: -4
7.77: -2

c1ccccc1 and CF, C···C

3.11: -5
3.31: -9
3.51: -10
3.71: -10
3.91: -9
4.21: -7
4.51: -5
5.01: -3
5.51: -2
6.51: -1
7.51: -1
9.51: 0

CO[SiH2]C#N and CBr, Si···Br

3.67: -11
3.87: -17
4.07: -19
4.27: -18
4.47: -16
4.77: -13
5.07: -10
5.57: -6
6.07: -4
7.07: -2
8.07: -1
10.07: -1